Bonds broken and formed, computed (gas phase, 298.15 K, bond dissociation enthalpies in kJ/mol, from a machine-learned potential, ±2 kJ/mol)

C#Cc1ccnc(N)c1 + C -> C#CC + Nc1ccccn1: ΔH 21 kJ/mol
  broken: C-C in C#Cc1ccnc(N)c1 580, C-H in C 438
  formed: C-C in C#CC 528, C-H in Nc1ccccn1 469